Computed conformers of CC(C)(C)[C@@H]1C[C@@H](C2CC2)CC[C@H]1C(=O)O (gas phase, atoms numbered as in the SMILES, hydrogens last, ±0.4 kJ/mol):

conformer	shape	ΔE (kJ/mol)
1	C1-C2-C5-C6 -42°; C6-C7-C8-C9 -156°; C12-C13-C14-O15 120°; C13-C14-O16-H40 -180°; C2 on C5 axial; C8 on C7 equatorial; C14 on C13 axial	0.0
2	C1-C2-C5-C6 84°; C6-C7-C8-C9 -155°; C12-C13-C14-O15 10°; C13-C14-O16-H40 180°; C2 on C5 axial; C8 on C7 equatorial; C14 on C13 axial	0.5
3	C1-C2-C5-C6 174°; C6-C7-C8-C9 -154°; C12-C13-C14-O15 82°; C13-C14-O16-H40 176°	1.4
4	C1-C2-C5-C6 -156°; C6-C7-C8-C9 77°; C12-C13-C14-O15 13°; C13-C14-O16-H40 -180°; C2 on C5 axial; C8 on C7 equatorial; C14 on C13 axial	7.3
5	C1-C2-C5-C6 53°; C6-C7-C8-C9 149°; C12-C13-C14-O15 81°; C13-C14-O16-H40 176°	7.5